Conformers of CC(=O)N[C@@H]1C[C@@H](/C=N\O)CCS1, calculated (gas phase, atoms numbered as in the SMILES, hydrogens last, ±0.4 kJ/mol):

| conformer | shape | ΔE (kJ/mol) |
| --- | --- | --- |
| 1 | C1-C2-N4-C5 -171°; C2-N4-C5-C6 -78°; C6-C7-C8-N9 -157°; C8-N9-O10-H23 178°; N4 on C5 axial; C8 on C7 equatorial | 0.00 |
| 2 | C1-C2-N4-C5 180°; C2-N4-C5-C6 -115°; C6-C7-C8-N9 -159°; C8-N9-O10-H23 178°; N4 on C5 equatorial; C8 on C7 axial | 5.98 |
| 3 | C1-C2-N4-C5 177°; C2-N4-C5-C6 -95°; C6-C7-C8-N9 -160°; C8-N9-O10-H23 177°; N4 on C5 equatorial; C8 on C7 axial | 6.05 |
| 4 | C1-C2-N4-C5 -172°; C2-N4-C5-C6 -141°; C6-C7-C8-N9 -76°; C8-N9-O10-H23 -179°; N4 on C5 equatorial; C8 on C7 axial | 7.05 |
| 5 | C1-C2-N4-C5 -173°; C2-N4-C5-C6 -77°; C6-C7-C8-N9 -161°; C8-N9-O10-H23 178° | 16.13 |